**Calculated conformers of O=C(CCc1ccccc1)OC(=O)CC1CC1 (gas phase, atoms numbered as in the SMILES, hydrogens last, from a machine-learned potential, ±0.4 kJ/mol)**

conformer: shape, ΔE (kJ/mol)
- 1: O1-C2-C3-C4 32°; C2-C3-C4-C5 63°; C3-C4-C5-C6 68°; O1-C2-O11-C12 -12°; C2-O11-C12-O13 135°, 0.00
- 2: O1-C2-C3-C4 -130°; C2-C3-C4-C5 47°; C3-C4-C5-C6 43°; O1-C2-O11-C12 18°; C2-O11-C12-O13 -141°, 3.36
- 3: O1-C2-C3-C4 48°; C2-C3-C4-C5 54°; C3-C4-C5-C6 68°; O1-C2-O11-C12 -11°; C2-O11-C12-O13 112°, 4.03
- 4: O1-C2-C3-C4 137°; C2-C3-C4-C5 -54°; C3-C4-C5-C6 144°; O1-C2-O11-C12 -5°; C2-O11-C12-O13 131°, 4.26
- 5: O1-C2-C3-C4 -137°; C2-C3-C4-C5 46°; C3-C4-C5-C6 54°; O1-C2-O11-C12 27°; C2-O11-C12-O13 -156°, 6.94